# Deprotonation enthalpies, computed (isolated molecules, 298.15 K, machine-learned potential, ±2 kJ/mol)

## CS(=O)(=O)C=C(C1CC1)C1CC1

ion formed,atom,deprotonation enthalpy (kJ/mol)
[CH2-]S(=O)(=O)C=C(C1CC1)C1CC1,C,1532

## CC(=O)ON=CCl

ion formed,atom,deprotonation enthalpy (kJ/mol)
[CH2-]C(=O)ON=CCl,C,1512

## COC(=O)C(N)Cl

ion formed,atom,deprotonation enthalpy (kJ/mol)
COC(=O)[C-](N)Cl,C,1541

## CC(C)(C[N+](=O)[O-])C(=O)O

ion formed,atom,deprotonation enthalpy (kJ/mol)
CC(C)(C[N+](=O)[O-])C(=O)[O-],O,1384
CC(C)([CH-][N+](=O)[O-])C(=O)O,C,1398

## C=C(C)C=COCC(=C)CO

ion formed,atom,deprotonation enthalpy (kJ/mol)
C=C(C)C=COCC(=C)C[O-],O,1514

## CC(=O)OCC=CCC(F)(F)F

ion formed,atom,deprotonation enthalpy (kJ/mol)
[CH2-]C(=O)OCC=CCC(F)(F)F,C,1525

## CCC1COC(=O)C1NC(C)=O

ion formed,atom,deprotonation enthalpy (kJ/mol)
CCC1COC(=O)C1[N-]C(C)=O,N,1459
CCC1COC(=O)[C-]1NC(C)=O,C,1493
[CH2-]C(=O)NC1C(=O)OCC1CC,C,1542

## N=CC=CC(=O)O

ion formed,atom,deprotonation enthalpy (kJ/mol)
N=CC=CC(=O)[O-],O,1408